Electron affinities of radicals (calculated, gas phase, 298.15 K, ±1.7 kJ/mol):

radical: anion | electron affinity (kJ/mol)
- COC1C[N]1: COC1C[N-]1 | 122.8